Computed bond lengths and angles (gas phase, atoms numbered as in the SMILES, hydrogens last)

CO[C@@]1(CC(=O)N2COc3nncnc32)C[C@@H]2CNCC[C@@H]2CN1:

| bond | length (Å) |
| --- | --- |
| C1-O2 | 1.416 |
| O2-C3 | 1.424 |
| C3-C4 | 1.547 |
| C4-C5 | 1.496 |
| C5=O6 | 1.217 |
| C5-N7 | 1.385 |
| N7-C8 | 1.469 |
| C8-O9 | 1.432 |
| O9-C10 | 1.348 |
| C10:N11 | 1.290 |
| N11:N12 | 1.372 |
| N12:C13 | 1.310 |
| C13:N14 | 1.367 |
| N14:C15 | 1.299 |
| C3-C16 | 1.539 |
| C16-C17 | 1.524 |
| C17-C18 | 1.523 |
| C18-N19 | 1.457 |
| N19-C20 | 1.458 |
| C20-C21 | 1.518 |
| C21-C22 | 1.530 |
| C22-C23 | 1.540 |
| C23-N24 | 1.459 |
| N24-C3 | 1.448 |
| C15-N7 | 1.376 |
| C22-C17 | 1.537 |
| C15:C10 | 1.414 |

| angle | value (degrees) |
| --- | --- |
| C1-O2-C3 | 116.0 |
| O2-C3-C4 | 102.5 |
| O2-C3-C16 | 112.9 |
| O2-C3-N24 | 108.7 |
| C4-C3-C16 | 109.4 |
| C4-C3-N24 | 113.9 |
| C16-C3-N24 | 109.4 |
| C3-C4-C5 | 108.7 |
| C4-C5-O6 | 123.4 |
| C4-C5-N7 | 118.7 |
| O6-C5-N7 | 117.9 |
| C5-N7-C8 | 117.8 |
| C5-N7-C15 | 132.3 |
| C8-N7-C15 | 108.3 |

COc1nc(C(C)C)c[nH]1:

| bond | length (Å) |
| --- | --- |
| C1-O2 | 1.428 |
| O2-C3 | 1.336 |
| C3:N4 | 1.302 |
| N4:C5 | 1.394 |
| C5-C6 | 1.494 |
| C6-C7 | 1.522 |
| C6-C8 | 1.528 |
| C5:C9 | 1.362 |
| C9:N10 | 1.390 |
| N10:C3 | 1.351 |

| angle | value (degrees) |
| --- | --- |
| C1-O2-C3 | 113.6 |
| O2-C3-N4 | 127.8 |
| O2-C3-N10 | 118.8 |
| N4-C3-N10 | 113.3 |
| C3-N4-C5 | 104.7 |
| N4-C5-C6 | 120.5 |
| N4-C5-C9 | 110.1 |
| C6-C5-C9 | 129.4 |
| C5-C6-C7 | 111.7 |
| C5-C6-C8 | 110.4 |
| C7-C6-C8 | 110.9 |
| C5-C9-N10 | 105.7 |
| C9-N10-C3 | 106.2 |

O=CN1C[C@@H]1CC(=O)O:

| bond | length (Å) |
| --- | --- |
| O1=C2 | 1.205 |
| C2-N3 | 1.394 |
| N3-C4 | 1.450 |
| C4-C5 | 1.492 |
| C5-C6 | 1.497 |
| C6-C7 | 1.505 |
| C7=O8 | 1.203 |
| C7-O9 | 1.346 |
| C5-N3 | 1.454 |

| angle | value (degrees) |
| --- | --- |
| O1-C2-N3 | 124.4 |
| C2-N3-C4 | 119.6 |
| C2-N3-C5 | 119.3 |
| C4-N3-C5 | 61.8 |
| N3-C4-C5 | 59.2 |
| C4-C5-C6 | 121.9 |
| C4-C5-N3 | 58.9 |
| C6-C5-N3 | 115.9 |
| C5-C6-C7 | 110.9 |
| C6-C7-O8 | 125.4 |
| C6-C7-O9 | 111.6 |
| O8-C7-O9 | 123.0 |